# Vibrations (computed, gas phase, harmonic)

## OC[C@H]1C[C@@H](C(F)F)CO1, C6H10F2O2

Frequencies (harmonic, cm-1): 25, 77, 120, 171, 213, 254, 295, 311, 403, 440, 513, 599, 656, 674, 755, 848, 862, 902, 952, 1001, 1023, 1050, 1080, 1100, 1114, 1127, 1153, 1182, 1227, 1234, 1264, 1286, 1302, 1345, 1366, 1375, 1396, 1411, 1415, 1428, 1441, 1501, 1509, 1523, 2990, 3019, 3031, 3073, 3089, 3098, 3102, 3132, 3134, 3802
Zero-point energy: 4.488 eV
Entropy at 298.15 K (vibrations below 60 cm^-1 counted as 60): 403.1 J/(mol K)
Rotational constants (GHz): 2.442, 0.906, 0.808

## CS(=O)(=O)CSCc1ccncc1, C8H11NO2S2

Frequencies (harmonic, cm-1): 31, 45, 56, 97, 132, 176, 188, 210, 283, 297, 327, 348, 370, 385, 450, 492, 513, 576, 676, 680, 704, 754, 763, 796, 833, 843, 847, 893, 922, 972, 983, 985, 1006, 1008, 1092, 1104, 1136, 1166, 1186, 1236, 1240, 1246, 1267, 1291, 1349, 1369, 1371, 1414, 1445, 1458, 1467, 1476, 1531, 1611, 1646, 3056, 3063, 3073, 3132, 3146, 3169, 3173, 3176, 3181, 3192, 3198
Zero-point energy: 5.040 eV
Entropy at 298.15 K (vibrations below 60 cm^-1 counted as 60): 477.5 J/(mol K)
Rotational constants (GHz): 1.220, 0.392, 0.338